# Computed geometry and vibrations of CP(C)CC=[N+]=[N-], C4H9N2P (gas phase, Å, at the energy minimum)

Frequencies (harmonic, cm-1): 53, 70, 182, 203, 226, 228, 259, 263, 341, 455, 523, 564, 656, 711, 727, 764, 831, 896, 915, 966, 1012, 1193, 1219, 1249, 1313, 1328, 1423, 1444, 1464, 1472, 1479, 1483, 2114, 3026, 3028, 3042, 3094, 3114, 3114, 3124, 3125, 3242
Zero-point energy: 335 kJ/mol
Entropy at 298.15 K (vibrations below 60 cm^-1 counted as 60): 392.8 J/(mol K)
Rotational constants (GHz): 3.800, 1.310, 1.191

16
C4H9N2P
C 0.45 -1.92 0.14
P 0.78 -0.55 -1.03
C -0.94 -0.12 -1.48
C 1.14 0.82 0.18
C 0.16 1.04 1.29
N -0.77 1.93 1.17
N -1.57 2.74 1.04
H 0.10 -2.79 -0.43
H 1.36 -2.20 0.65
H -0.32 -1.66 0.87
H -1.36 -0.93 -2.09
H -0.96 0.79 -2.08
H -1.57 0.02 -0.60
H 1.24 1.74 -0.41
H 2.12 0.62 0.60
H 0.13 0.45 2.19